**Bond lengths and angles (calculated, isolated molecules, atoms numbered as in the SMILES, hydrogens last)**

**N#Cc1ccc(/C=C/C(=O)O)cc1**

bond: length (Å)
- N1#C2: 1.158
- C2-C3: 1.434
- C3:C4: 1.398
- C4:C5: 1.383
- C5:C6: 1.401
- C6-C7: 1.462
- C7=C8: 1.339
- C8-C9: 1.475
- C9=O10: 1.205
- C9-O11: 1.349
- C6:C12: 1.398
- C12:C13: 1.387
- C13:C3: 1.394

angle: value (degrees)
- N1-C2-C3: 179.8
- C2-C3-C4: 119.8
- C2-C3-C13: 120.1
- C4-C3-C13: 120.1
- C3-C4-C5: 119.9
- C4-C5-C6: 120.7
- C5-C6-C7: 122.8
- C5-C6-C12: 118.7
- C7-C6-C12: 118.5
- C6-C7-C8: 126.5
- C7-C8-C9: 119.4
- C8-C9-O10: 126.0
- C8-C9-O11: 111.2
- O10-C9-O11: 122.8

**CCc1cnc(Cl)nc1**

bond: length (Å)
- C1-C2: 1.528
- C2-C3: 1.500
- C3:C4: 1.390
- C4:N5: 1.334
- N5:C6: 1.324
- C6-Cl7: 1.725
- C6:N8: 1.324
- N8:C9: 1.334
- C9:C3: 1.390

angle: value (degrees)
- C1-C2-C3: 112.0
- C2-C3-C4: 122.5
- C2-C3-C9: 122.5
- C4-C3-C9: 115.0
- C3-C4-N5: 123.3
- C4-N5-C6: 115.1
- N5-C6-Cl7: 116.0
- N5-C6-N8: 128.1
- Cl7-C6-N8: 115.9
- C6-N8-C9: 115.2
- N8-C9-C3: 123.3

**O=CCO/C=C/C(F)(F)F**

bond: length (Å)
- O1=C2: 1.203
- C2-C3: 1.509
- C3-O4: 1.415
- O4-C5: 1.344
- C5=C6: 1.334
- C6-C7: 1.484
- C7-F8: 1.337
- C7-F9: 1.341
- C7-F10: 1.341

angle: value (degrees)
- O1-C2-C3: 122.1
- C2-C3-O4: 107.4
- C3-O4-C5: 116.5
- O4-C5-C6: 126.8
- C5-C6-C7: 120.7
- C6-C7-F8: 112.9
- C6-C7-F9: 111.5
- C6-C7-F10: 111.4
- F8-C7-F9: 107.2
- F8-C7-F10: 107.2
- F9-C7-F10: 106.3

**C#Cc1cc(N)[nH]n1**

bond: length (Å)
- C1#C2: 1.206
- C2-C3: 1.424
- C3:C4: 1.416
- C4:C5: 1.375
- C5-N6: 1.398
- C5:N7: 1.353
- N7:N8: 1.347
- N8:C3: 1.332

angle: value (degrees)
- C1-C2-C3: 178.0
- C2-C3-C4: 127.0
- C2-C3-N8: 121.0
- C4-C3-N8: 112.0
- C3-C4-C5: 104.4
- C4-C5-N6: 133.2
- C4-C5-N7: 106.3
- N6-C5-N7: 120.4
- C5-N7-N8: 113.5
- N7-N8-C3: 103.8

**OCC/C=C/C=C/[SiH3]**

bond: length (Å)
- O1-C2: 1.415
- C2-C3: 1.526
- C3-C4: 1.494
- C4=C5: 1.341
- C5-C6: 1.454
- C6=C7: 1.346
- C7-Si8: 1.851

angle: value (degrees)
- O1-C2-C3: 112.0
- C2-C3-C4: 110.9
- C3-C4-C5: 124.5
- C4-C5-C6: 123.4
- C5-C6-C7: 124.3
- C6-C7-Si8: 122.8